Isomers (computed, gas phase, 298.15 K)

**C12H15N5O2S2 (±0.3 kcal/mol)**

| isomer | relative enthalpy (kcal/mol) |
| --- | --- |
| NCc1nsnc1C[C@H]1C[C@H]1S(=O)(=O)Nc1cccnc1 | 0.7 |
| NCc1nsnc1C[C@H]1C[C@@H]1S(=O)(=O)Nc1cccnc1 | 0.0 |

**C10H9N9O2 (±0.9 kcal/mol)**

| isomer | relative enthalpy (kcal/mol) |
| --- | --- |
| O=C(Nc1cc(CCO)c2nncnc2n1)n1ncnn1 | 4.7 |
| O=C(NCc1ncno1)c1n[nH]cc1/C=N/c1nc[nH]n1 | 0.0 |

**C8H11BrN4O (±0.2 kcal/mol)**

| isomer | relative enthalpy (kcal/mol) |
| --- | --- |
| CO/N=C(/c1ccnnc1Br)N(C)C | 2.7 |
| CO/N=C(\c1ccnnc1Br)N(C)C | 0.0 |

**C6H12N4O3 (±0.2 kcal/mol)**

| isomer | relative enthalpy (kcal/mol) |
| --- | --- |
| CC(=O)N[C@H]1NCC[C@H]([N+](=O)[O-])N1 | 4.2 |
| CC(=O)N[C@H]1NCC[C@@H]([N+](=O)[O-])N1 | 0.0 |

**C8H12ClNO3S (±0.2 kcal/mol)**

| isomer | relative enthalpy (kcal/mol) |
| --- | --- |
| O=[N+]([O-])[C@H]1[C@H]2CCOC[C@H]2SC[C@H]1Cl | 4.5 |
| O=[N+]([O-])[C@H]1[C@H]2CCOC[C@@H]2SC[C@@H]1Cl | 1.5 |
| O=[N+]([O-])[C@H]1[C@H]2CCOC[C@H]2SC[C@@H]1Cl | 0.3 |
| O=[N+]([O-])[C@H]1[C@H]2CCOC[C@@H]2SC[C@H]1Cl | 0.0 |

**C12H14 (±0.2 kcal/mol)**

| isomer | relative enthalpy (kcal/mol) |
| --- | --- |
| C(=C/c1ccccc1)/CC1CC1 | 2.1 |
| C(=C\c1ccccc1)/CC1CC1 | 0.0 |

**C12H17NOS2 (±0.3 kcal/mol)**

| isomer | relative enthalpy (kcal/mol) |
| --- | --- |
| c1csc(CCC[C@H]2O[C@@H]3CC[C@H]3CS2)n1 | 6.6 |
| c1csc(CCC[C@H]2O[C@H]3CC[C@@H]3CS2)n1 | 3.8 |
| c1csc(CCC[C@H]2O[C@H]3CC[C@H]3CS2)n1 | 0.9 |
| c1csc(CCC[C@H]2O[C@@H]3CC[C@@H]3CS2)n1 | 0.0 |

**C21H39NO (±1 kcal/mol)**

| isomer | relative enthalpy (kcal/mol) |
| --- | --- |
| C[C@H]1CC[C@]2(CCC[C@@H]3NCCCC[C@H]3C(C)(C)C)CCO[C@H]12 | 7.8 |
| CC[C@H]1CCC[C@H](CC[C@@H](C)[C@H]2CNCC[C@H]3CCCO[C@@H]32)C1 | 5.0 |
| C[C@H]1CN(CC(C)(C)C)CC[C@H]2[C@H](CO)C[C@@H]3CCCC[C@@H]3[C@@H]21 | 0.0 |